## Calculated bonds broken and formed (isolated molecules, 298.15 K, bond dissociation enthalpies in kJ/mol, ±2 kJ/mol)

CC(=O)NC(N)C(=O)OCC#N + methane (C) → CC(=O)NC(N)C(C)=O + N#CCO; broken C-O in CC(=O)NC(N)C(=O)OCC#N 420, C-H in methane (C) 438; formed C-C in CC(=O)NC(N)C(C)=O 366, O-H in N#CCO 449; ΔH 858 - 815 = 43 kJ/mol